# Conformers (calculated, isolated molecules, atoms numbered as in the SMILES, hydrogens last, machine-learned potential, ±0.4 kJ/mol)

## N[C@H]1C(=O)NC(=O)[C@@H]1Cc1ccccc1

conformer: shape | relative energy (kJ/mol)
- 1: H16-N1-C2-C3 -57°; C6-C8-C9-C10 -67°; C8-C9-C10-C11 -96° | 0.00
- 2: H16-N1-C2-C3 47°; C6-C8-C9-C10 -178°; C8-C9-C10-C11 -74° | 0.74
- 3: H16-N1-C2-C3 156°; C6-C8-C9-C10 -70°; C8-C9-C10-C11 -98° | 2.55
- 4: H16-N1-C2-C3 -59°; C6-C8-C9-C10 178°; C8-C9-C10-C11 -77° | 9.80
- 5: H16-N1-C2-C3 -57°; C6-C8-C9-C10 87°; C8-C9-C10-C11 -89° | 10.77

## N[C@H]1C(=O)NC(=O)[C@H]1O

- 1: H10-N1-C2-C3 146°; C6-C8-O9-H15 135°; hydrogen bond O9-H···N1 2.00 Å | 0.00
- 2: H10-N1-C2-C3 -163°; C6-C8-O9-H15 -20° | 2.44

## N[C@H]1C(=O)NC(=O)[C@@H]1O

- 1: H10-N1-C2-C3 162°; C6-C8-O9-H15 40° | 0.00
- 2: H10-N1-C2-C3 -55°; C6-C8-O9-H15 38° | 5.46
- 3: H10-N1-C2-C3 179°; C6-C8-O9-H15 35° | 11.05

## N[C@H]1C(=O)NC(=O)[C@H]1OC(F)(F)F

- 1: H14-N1-C2-C3 -62°; C6-C8-O9-C10 -108°; C8-O9-C10-F11 60° | 0.00
- 2: H14-N1-C2-C3 69°; C6-C8-O9-C10 -112°; C8-O9-C10-F11 179° | 1.36
- 3: H14-N1-C2-C3 43°; C6-C8-O9-C10 -142°; C8-O9-C10-F11 -173° | 7.02
- 4: H14-N1-C2-C3 -70°; C6-C8-O9-C10 -118°; C8-O9-C10-F11 -180° | 8.29

## N[C@H]1C(=O)NC(=O)[C@H]1c1ccc([N+](=O)[O-])cc1

- 1: H18-N1-C2-C3 -59°; C6-C8-C9-C10 -157°; C11-C12-N13-O14 0° | 0.00
- 2: H18-N1-C2-C3 61°; C6-C8-C9-C10 40°; C11-C12-N13-O14 -179° | 0.37

## NC[C@H]1C(=O)NC(=O)[C@H]1C(F)F

- 1: H13-N1-C2-C3 -164°; N1-C2-C3-C4 -62°; C7-C9-C10-F11 -71° | 0.00
- 2: H13-N1-C2-C3 175°; N1-C2-C3-C4 71°; C7-C9-C10-F11 -175° | 0.11
- 3: H13-N1-C2-C3 144°; N1-C2-C3-C4 -49°; C7-C9-C10-F11 66° | 1.75
- 4: H13-N1-C2-C3 65°; N1-C2-C3-C4 66°; C7-C9-C10-F11 66° | 3.95